**Calculated bond dissociation enthalpies of O=C(CC(=O)c1ccncc1)Oc1ccccc1 (isolated molecules, 298.15 K, some bonds left out, from a machine-learned potential, ±0.7 kcal/mol)**

bond: radicals formed | bond dissociation enthalpy (kcal/mol)
C-H: O=C(CC(=O)c1ccncc1)Oc1[c]cccc1 + [H] | 114.9
C-H: O=C(CC(=O)c1ccncc1)Oc1cc[c]cc1 + [H] | 113.5
C-H: O=C(CC(=O)c1ccncc1)Oc1c[c]ccc1 + [H] | 113.1
C-H: O=C(CC(=O)c1[c]cncc1)Oc1ccccc1 + [H] | 112.8
C-H: O=C(CC(=O)c1c[c]ncc1)Oc1ccccc1 + [H] | 107.8
C-O: [O]C(=O)CC(=O)c1ccncc1 + [c]1ccccc1 | 102.5
C-C: O=[C]CC(=O)Oc1ccccc1 + [c]1ccncc1 | 97.1
C-H: O=C([CH]C(=O)c1ccncc1)Oc1ccccc1 + [H] | 96.5
C-C: [CH2]C(=O)Oc1ccccc1 + O=[C]c1ccncc1 | 80.0
C-O: O=[C]CC(=O)c1ccncc1 + [O]c1ccccc1 | 77.3